Computed geometry and vibrations of CS(=O)(=O)[C@@]12C[C@H]3OCOC[C@@H]3[C@@H]1CSCS2, C10H16O4S3 (gas phase, Å, at the energy minimum)

33
CS(=O)(=O)[C@@]12C[C@H]3OCOC[C@@H]3[C@@H]1CSCS2
O -0.8060 0.1926 -2.7281
H 2.2296 0.7597 -0.3277
H 0.9281 1.4269 -1.3368
C 0.5018 -0.5890 -0.5978
H 0.4162 -3.6054 -0.8708
C 0.4136 1.4079 0.7202
O 0.4810 2.8137 0.7989
S 1.7148 -1.7927 -0.0101
H 1.4272 -4.0334 0.5331
S -0.7047 -3.1738 1.2165
C -0.3525 3.2339 1.8562
H 0.0227 -1.0836 2.1469
C 1.5739 -0.7391 -3.2221
H 1.2974 -0.9059 -4.2608
C 1.1502 0.8167 -0.4608
H -1.5525 1.0242 2.5968
C -0.8485 -0.5578 0.2217
O -1.6930 2.8737 1.6816
H -1.7262 -1.2721 2.0448
H -1.6609 -0.9427 -0.3957
C -1.8639 1.4579 1.6386
O -0.4093 -2.2363 -2.4590
H -2.9276 1.2796 1.4992
S 0.0561 -0.8849 -2.3288
H -1.3623 1.4177 -0.4213
H -0.3141 4.3168 1.8803
C -1.0130 0.9401 0.4972
H 2.2684 -1.4990 -2.8797
H 1.9781 0.2611 -3.0975
H 0.0234 2.8028 2.7956
C 0.7424 -3.2974 0.1166
H 0.8017 0.9820 1.6576
C -0.7922 -1.3944 1.4953

Harmonic vibrations (cm^-1): 36, 67, 90, 109, 158, 167, 179, 211, 217, 227, 252, 276, 291, 298, 336, 338, 365, 385, 392, 421, 477, 490, 529, 539, 548, 606, 670, 683, 729, 750, 765, 799, 810, 855, 866, 918, 947, 951, 967, 973, 977, 997, 1024, 1051, 1081, 1096, 1129, 1144, 1149, 1164, 1174, 1179, 1210, 1215, 1241, 1247, 1265, 1276, 1296, 1309, 1330, 1337, 1346, 1348, 1360, 1382, 1395, 1414, 1424, 1443, 1455, 1459, 1466, 1467, 1495, 1508, 1519, 2959, 2965, 2996, 3059, 3060, 3062, 3067, 3076, 3081, 3113, 3117, 3120, 3156, 3162, 3169, 3187
Zero-point energy: 166.4 kcal/mol
Entropy at 298.15 K (vibrations below 60 cm^-1 counted as 60): 525.2 J/(mol K)
Rotational constants (GHz): 0.527, 0.311, 0.247